**Enthalpies of isomers of C6H11NO2 (calculated, gas phase, 298.15 K, machine-learned potential, ±0.19 kcal/mol)**

isomer: relative enthalpy (kcal/mol)
COC[N@]1C[C@H]1[C@H]1CO1: 0.0
COC[N@]1C[C@H]1[C@@H]1CO1: 0.1
COC[N@]1C[C@@H]1[C@@H]1CO1: 1.7
COC[N@]1C[C@@H]1[C@H]1CO1: 2.8